Calculated positions (Å), relaxed positions (Å), forces (kcal/mol/Å, ±0.2) and work on the way back, half of force times distance (kcal/mol), distorted molecules. Atoms in the order of the SMILES, hydrogens last

COC(=O)c1cccnc1[Si](C)(C)C

atom x y z x0 y0 z0 Fx Fy Fz work
C1 -3.130 -0.566 2.603 -3.088 -0.549 2.629 44.0 56.5 6.5 1.5
O2 -2.297 -1.239 1.673 -2.288 -1.232 1.658 11.0 -0.6 -5.2 0.1
C3 -1.224 -0.484 1.185 -1.288 -0.496 1.151 -90.3 -218.5 -53.2 5.1
O4 -1.100 0.581 1.445 -1.087 0.650 1.478 42.4 245.3 72.2 9.9
C5 -0.531 -1.218 0.148 -0.470 -1.245 0.166 13.0 -41.7 15.9 1.1
C6 -0.716 -2.592 0.020 -0.665 -2.615 0.003 57.0 -25.5 -57.0 2.2
C7 0.184 -3.311 -0.886 0.126 -3.301 -0.901 -53.4 36.5 36.0 1.5
C8 1.071 -2.530 -1.625 1.080 -2.582 -1.607 -12.0 -51.8 4.0 1.3
N9 1.170 -1.239 -1.522 1.271 -1.269 -1.469 12.7 28.0 14.6 0.6
C10 0.469 -0.597 -0.549 0.514 -0.577 -0.590 35.0 47.2 -44.5 2.2
Si11 1.064 1.300 -0.611 0.965 1.286 -0.571 -86.4 -29.6 23.3 5.0
C12 1.821 1.742 0.961 1.795 1.756 1.033 -40.8 55.6 31.2 2.0
C13 -0.502 2.310 -0.984 -0.502 2.367 -0.983 43.4 42.0 44.4 1.2
C14 2.175 1.540 -1.953 2.214 1.502 -1.941 54.0 -134.4 -4.6 3.6
H15 -2.539 -0.313 3.511 -2.481 -0.267 3.486 -6.0 2.7 -13.6 0.1
H16 -3.821 -1.257 2.919 -3.857 -1.254 2.920 -42.8 -32.8 7.6 0.7
H17 -3.584 0.394 2.217 -3.527 0.346 2.196 10.8 -28.1 4.3 0.9
H18 -1.463 -3.106 0.557 -1.421 -3.122 0.582 -14.7 -9.5 11.7 -0.1
H19 0.035 -4.373 -1.049 0.012 -4.365 -1.055 7.1 3.3 1.9 -0.1
H20 1.731 -3.055 -2.297 1.723 -3.078 -2.324 3.4 4.5 -9.0 0.1
H21 1.112 1.647 1.828 1.119 1.689 1.881 12.6 6.2 -21.2 -0.4
H22 2.605 1.120 1.169 2.655 1.110 1.217 52.5 -35.7 11.8 1.8
H23 2.199 2.793 0.914 2.166 2.781 0.964 -5.7 -17.1 3.8 0.3
H24 -1.198 2.404 -0.142 -1.215 2.440 -0.165 5.2 -4.0 -6.4 0.0
H25 -0.979 1.930 -1.821 -1.021 1.991 -1.866 -23.7 -14.1 -39.5 1.0
H26 -0.118 3.353 -1.201 -0.144 3.371 -1.220 -13.1 -21.6 0.0 0.0
H27 2.488 2.467 -2.001 2.530 2.547 -1.980 36.5 110.5 -6.5 5.1
H28 3.136 0.856 -1.748 3.093 0.879 -1.780 -45.2 32.6 -12.6 1.5
H29 1.786 1.229 -2.894 1.796 1.234 -2.912 -6.6 -6.0 -16.0 0.1

Sum of the work: 48.3 kcal/mol. Energy above the relaxed shape: 46.5 kcal/mol

C=CCC(=O)OC(=O)Cc1ccccc1

atom x y z x0 y0 z0 Fx Fy Fz work
C1 -1.586 1.756 2.466 -1.620 1.762 2.451 -54.9 52.1 -83.3 1.7
C2 -1.255 0.541 2.735 -1.244 0.513 2.706 11.2 -86.9 -25.7 1.7
C3 -1.401 -0.529 1.631 -1.310 -0.585 1.695 48.4 -70.8 110.2 7.7
C4 0.001 -1.203 1.335 0.027 -1.233 1.462 91.2 57.6 161.1 10.6
O5 1.110 -1.066 2.012 1.056 -0.968 2.012 -98.1 28.2 -46.6 4.0
O6 -0.005 -2.201 0.593 -0.084 -2.227 0.528 -61.3 -81.9 -85.1 6.3
C7 1.042 -2.630 -0.207 1.035 -2.603 -0.211 -0.8 361.4 46.6 4.8
O8 1.204 -3.653 -0.454 1.177 -3.754 -0.480 40.2 -363.5 -72.2 18.8
C9 1.938 -1.478 -0.827 1.902 -1.472 -0.719 -51.4 16.0 157.5 9.5
C10 1.175 -0.376 -1.283 1.095 -0.297 -1.212 -48.1 109.2 26.3 7.2
C11 0.232 -0.550 -2.274 0.273 -0.442 -2.332 6.6 51.5 -32.7 3.9
C12 -0.475 0.576 -2.718 -0.501 0.618 -2.781 -62.8 59.2 -23.2 2.8
C13 -0.484 1.951 -2.116 -0.466 1.840 -2.115 57.9 -223.2 -47.0 12.9
C14 0.406 1.959 -1.148 0.353 1.995 -1.002 6.3 160.5 109.6 10.7
C15 1.118 0.994 -0.582 1.129 0.929 -0.552 33.3 -146.9 -65.5 4.0
H16 -2.074 2.108 1.379 -1.989 2.049 1.475 36.0 -23.3 72.0 5.7
H17 -1.642 2.394 3.280 -1.566 2.529 3.211 2.0 41.6 22.7 2.1
H18 -0.885 0.210 3.711 -0.862 0.250 3.685 -4.5 5.4 -10.1 0.2
H19 -2.190 -1.368 1.970 -1.999 -1.376 2.001 44.6 39.2 -22.5 3.8
H20 -1.638 -0.119 0.760 -1.664 -0.217 0.730 -37.7 41.9 -83.7 -0.3
H21 2.532 -1.957 -1.415 2.508 -1.900 -1.514 76.2 -61.5 -97.8 2.2
H22 2.558 -1.193 0.041 2.564 -1.167 0.089 -3.1 2.1 -7.4 -0.2
H23 0.245 -1.377 -2.957 0.240 -1.391 -2.851 -4.5 -15.7 5.2 0.4
H24 -1.192 0.488 -3.584 -1.132 0.493 -3.651 21.3 -7.5 21.3 -0.1
H25 -1.116 2.626 -2.390 -1.068 2.667 -2.464 -77.0 94.6 -39.4 1.5
H26 0.429 3.011 -0.563 0.388 2.940 -0.480 7.0 -52.0 -25.2 0.7
H27 1.783 1.094 0.203 1.753 1.047 0.323 22.2 12.8 34.7 1.4

Sum of the work: 123.7 kcal/mol. Energy above the relaxed shape: 124.3 kcal/mol

C=CCC(=O)O/N=C\NC(C)=O

atom x y z x0 y0 z0 Fx Fy Fz work
C1 -1.646 0.776 -4.583 -1.637 0.776 -4.552 10.9 21.7 21.1 0.4
C2 -1.000 1.324 -3.549 -0.980 1.336 -3.540 4.4 27.1 -5.2 0.2
C3 -0.350 0.573 -2.443 -0.351 0.551 -2.435 -19.7 -48.2 9.9 0.6
C4 -0.774 1.085 -1.064 -0.765 1.072 -1.084 139.7 -175.2 -70.0 2.5
O5 -1.418 1.972 -0.923 -1.480 2.009 -0.884 -140.9 186.7 46.9 8.7
O6 -0.234 0.445 0.022 -0.269 0.428 0.021 8.9 -15.7 15.5 0.0
N7 0.601 -0.702 -0.266 0.575 -0.679 -0.276 -25.8 26.6 -42.5 0.9
C8 0.988 -1.191 0.818 1.002 -1.160 0.831 -1.9 20.6 52.7 0.6
N9 0.702 -0.663 2.072 0.700 -0.682 2.080 3.6 -17.2 8.7 0.2
C10 1.206 -1.244 3.247 1.227 -1.257 3.228 31.5 -13.0 -26.9 0.7
C11 0.816 -0.551 4.513 0.789 -0.590 4.502 -17.6 -68.9 -0.5 1.6
O12 1.983 -2.193 3.179 1.968 -2.210 3.176 -23.7 20.4 5.6 0.0
H13 -2.065 1.344 -5.381 -2.063 1.375 -5.343 -3.4 9.9 -6.9 0.0
H14 -1.791 -0.258 -4.607 -1.767 -0.297 -4.614 -3.5 -33.9 -3.1 0.6
H15 -0.864 2.420 -3.481 -0.878 2.413 -3.490 -4.8 -15.7 -5.3 0.1
H16 -0.589 -0.531 -2.503 -0.598 -0.507 -2.501 5.3 26.3 0.9 0.3
H17 0.723 0.607 -2.479 0.740 0.600 -2.480 13.2 3.3 -2.9 0.1
H18 1.642 -2.012 0.788 1.660 -2.013 0.786 14.1 -22.1 0.6 0.1
H19 0.055 0.104 2.132 0.088 0.114 2.139 0.1 0.6 -3.2 0.0
H20 1.049 0.447 4.475 1.065 0.463 4.490 17.2 54.5 2.1 0.6
H21 -0.259 -0.648 4.595 -0.293 -0.655 4.607 -7.5 2.1 4.9 0.1
H22 1.276 -1.104 5.334 1.267 -1.086 5.339 -0.1 10.0 -2.1 0.1

Sum of the work: 18.4 kcal/mol. Energy above the relaxed shape: 17.4 kcal/mol

C=C/C(=C\CN)C1CC1

atom x y z x0 y0 z0 Fx Fy Fz work
C1 0.845 -2.258 -1.200 0.845 -2.258 -1.200 -1.1 1.2 1.4 0.0
C2 0.509 -1.581 -0.093 0.509 -1.581 -0.093 1.5 0.3 -5.4 0.0
C3 0.141 -0.164 -0.069 0.141 -0.164 -0.069 -30.5 -16.1 46.2 0.0
C4 -0.250 0.465 1.057 -0.250 0.465 1.057 0.2 -4.3 12.3 0.0
C5 -0.383 -0.114 2.434 -0.383 -0.114 2.434 5.0 2.1 -0.1 0.0
N6 0.604 0.397 3.392 0.604 0.397 3.392 -0.1 0.4 1.8 0.0
C7 0.044 0.570 -1.276 0.243 0.572 -1.361 201.4 -12.3 -75.1 23.2
C8 -0.874 0.470 -2.368 -0.874 0.470 -2.368 -52.1 -13.8 -18.0 0.0
C9 -0.608 1.769 -1.661 -0.608 1.769 -1.661 -46.4 39.5 10.9 0.0
H10 0.842 -1.791 -2.174 0.842 -1.791 -2.174 0.3 0.7 -0.8 0.0
H11 1.120 -3.300 -1.146 1.120 -3.300 -1.146 0.0 -0.3 0.0 0.0
H12 0.521 -2.109 0.850 0.521 -2.109 0.850 0.6 1.4 0.3 0.0
H13 -0.460 1.528 0.989 -0.460 1.528 0.989 -2.6 -0.4 -0.6 0.0
H14 -0.308 -1.198 2.422 -0.308 -1.198 2.422 0.0 0.0 0.0 0.0
H15 -1.371 0.121 2.831 -1.371 0.121 2.831 -0.3 0.4 -0.6 0.0
H16 1.535 0.245 3.023 1.535 0.245 3.023 0.3 -0.1 -0.1 0.0
H17 0.503 1.400 3.485 0.503 1.400 3.485 -0.1 -0.6 0.1 0.0
H18 1.239 0.587 -1.787 1.239 0.587 -1.787 -68.7 -2.9 32.7 0.0
H19 -1.748 -0.087 -2.065 -1.748 -0.087 -2.065 -11.4 5.4 -8.2 0.0
H20 -0.615 0.391 -3.413 -0.615 0.391 -3.413 7.3 -4.5 4.7 0.0
H21 -0.159 2.571 -2.227 -0.159 2.571 -2.227 7.9 -3.8 5.4 0.0
H22 -1.324 2.084 -0.919 -1.324 2.084 -0.919 -11.4 7.7 -6.9 0.0

Sum of the work: 23.2 kcal/mol. Energy above the relaxed shape: 26.3 kcal/mol